# Geometry (calculated, isolated molecules, Å, at the energy minimum)

## CC(=O)N[C@H](COc1ccccc1)OC(C)=O, C12H15NO4

32
C12H15NO4
C 4.1915 -1.3615 -0.1795
C 2.9855 -1.5968 0.6924
O 3.0260 -2.2199 1.7328
N 1.8202 -1.0480 0.2179
C 0.6544 -1.0237 1.0252
C -0.5802 -0.8475 0.1727
O -0.3448 0.2520 -0.6887
C -1.3528 0.6076 -1.5374
C -1.0910 1.7037 -2.3596
C -2.0531 2.1377 -3.2561
C -3.2837 1.4882 -3.3419
C -3.5352 0.4009 -2.5199
C -2.5758 -0.0499 -1.6129
O 0.7830 0.0703 1.9601
C 0.0442 -0.0424 3.0815
C 0.3429 1.0743 4.0340
O -0.7476 -0.9317 3.2670
H 3.9403 -1.4165 -1.2370
H 4.9490 -2.0988 0.0621
H 4.5898 -0.3685 0.0275
H 1.8530 -0.4044 -0.5542
H 0.5890 -1.9465 1.5952
H -0.7439 -1.7593 -0.4075
H -1.4417 -0.6674 0.8156
H -0.1344 2.1995 -2.2765
H -1.8435 2.9879 -3.8895
H -4.0337 1.8296 -4.0400
H -4.4854 -0.1110 -2.5743
H -2.7955 -0.8982 -0.9835
H -0.2933 0.9824 4.9065
H 1.3901 1.0280 4.3260
H 0.1765 2.0300 3.5420

Rotational constants (GHz): 0.683, 0.246, 0.203

## CO[C@H](NC(=O)c1ccccc1)S(C)(=O)=O, C10H13NO4S

29
C10H13NO4S
C -3.6292 -1.1962 1.5796
O -2.2045 -1.1011 1.6115
C -1.6924 -0.0292 0.9000
N -0.3942 -0.3471 0.4199
C -0.0123 -0.0580 -0.8621
O -0.7547 0.5103 -1.6445
C 1.3742 -0.4666 -1.2312
C 1.9662 0.1823 -2.3140
C 3.2554 -0.1511 -2.7045
C 3.9543 -1.1439 -2.0241
C 3.3608 -1.8052 -0.9549
C 2.0733 -1.4667 -0.5557
S -1.5551 1.3998 2.0372
C -1.0709 2.7110 0.9576
O -2.8651 1.6897 2.5457
O -0.4738 1.1238 2.9394
H -4.0901 -0.3514 2.0852
H -3.9768 -1.2516 0.5462
H -3.8766 -2.1176 2.0954
H -2.3132 0.2756 0.0545
H 0.2893 -0.6181 1.1072
H 1.3992 0.9398 -2.8351
H 3.7144 0.3585 -3.5392
H 4.9567 -1.4063 -2.3313
H 3.8948 -2.5885 -0.4370
H 1.6123 -2.0102 0.2577
H -0.0959 2.4911 0.5336
H -1.8204 2.8270 0.1798
H -1.0255 3.6001 1.5829

Rotational constants (GHz): 1.010, 0.246, 0.236

## C#CC[C@H]1C=C(CC(=O)O)C1, C9H10O2

21
C9H10O2
C -1.4856 -2.4521 3.2421
C -0.7514 -2.2673 2.3039
C 0.0985 -2.0107 1.1426
C -0.6698 -1.3186 0.0226
C -1.0809 0.1143 0.2881
C -0.3181 0.6148 -0.6935
C -0.0690 1.9856 -1.2071
C 1.3821 2.3860 -1.1249
O 2.2825 1.7137 -0.6993
O 1.5677 3.6342 -1.6033
C 0.2168 -0.7352 -1.1246
H -2.1202 -2.6201 4.0760
H 0.9373 -1.3785 1.4418
H 0.5144 -2.9529 0.7811
H -1.4780 -1.9615 -0.3290
H -1.7437 0.5555 1.0198
H -0.3674 2.0777 -2.2545
H -0.6530 2.7233 -0.6553
H 2.5114 3.8182 -1.5172
H 1.2880 -0.8705 -0.9803
H -0.0616 -1.0560 -2.1290

Rotational constants (GHz): 2.924, 0.462, 0.458

## CC(=O)C[C@H]1C=C1CF, C7H9FO

18
C7H9FO
C -0.0458 1.8948 -2.1971
C 0.0666 0.7019 -1.2845
O -0.2126 -0.4164 -1.6593
C 0.5275 0.9831 0.1343
C 0.9423 -0.2561 0.8881
C 0.4485 -0.5421 2.2807
C -0.0908 -1.2428 1.3349
C -1.0151 -2.2599 0.8228
F -1.7355 -2.8419 1.8515
H -0.5621 1.6201 -3.1113
H 0.9554 2.2544 -2.4387
H -0.5675 2.7102 -1.6969
H -0.3122 1.4694 0.6416
H 1.3305 1.7243 0.1010
H 1.9139 -0.6445 0.5887
H 0.5306 -0.3010 3.3229
H -1.7128 -1.8112 0.1172
H -0.4608 -3.0423 0.3041

Rotational constants (GHz): 3.071, 0.895, 0.741

## C[Si](C)(C)CC(=O)/C=C(\O)Cl, C7H13ClO2Si

24
C7H13ClO2Si
C -0.5054 -1.7341 -0.8637
Si 0.9053 -0.5218 -0.7217
C 2.5393 -1.4145 -0.8278
C 0.7761 0.7934 -2.0317
C 0.8407 0.3140 0.9855
C -0.4167 1.0818 1.1731
O -0.4932 2.2658 0.7925
C -1.5609 0.4105 1.7520
C -2.7217 1.1059 1.8691
O -2.8834 2.3465 1.4976
Cl -4.1292 0.3887 2.5393
H -1.4711 -1.2317 -0.7957
H -0.4666 -2.2541 -1.8221
H -0.4643 -2.4881 -0.0760
H 3.3750 -0.7224 -0.7179
H 2.6277 -2.1751 -0.0508
H 2.6441 -1.9118 -1.7931
H 1.6118 1.4913 -1.9709
H -0.1420 1.3704 -1.9193
H 0.7794 0.3485 -3.0280
H 0.9437 -0.4596 1.7478
H 1.6862 1.0000 1.0448
H -1.5027 -0.6118 2.0831
H -1.9720 2.6082 1.1341

Rotational constants (GHz): 1.593, 0.380, 0.347

## CCc1nc(S)cs1, C5H7NS2

15
C5H7NS2
C 1.5546 -1.0048 -1.4733
C 0.2489 -0.2245 -1.6152
C -0.1916 0.3589 -0.3116
N -0.8761 -0.3025 0.5803
C -1.0856 0.4671 1.6984
S -2.0067 -0.1854 3.0436
C -0.5540 1.7230 1.6641
S 0.2378 1.9597 0.1642
H 1.4345 -1.8152 -0.7571
H 2.3560 -0.3559 -1.1229
H 1.8508 -1.4292 -2.4309
H 0.3644 0.5721 -2.3501
H -0.5462 -0.8830 -1.9620
H -2.1862 -1.3726 2.4577
H -0.6007 2.4923 2.4148

Rotational constants (GHz): 2.706, 0.918, 0.724